Weakest bonds of unstable molecules (computed, gas phase, 298.15 K, ±0.02 eV)

molecule: weakest bond, bond dissociation enthalpy (eV)
COOC1CCCC(CN)C1: O-O, 1.700
O=[N+]([O-])OCCCl: N-O, 1.739
NC(=O)C1COC(OO)C1: O-O, 1.959
O=C(COO)NCCc1ccccc1: O-O, 1.892